Bond dissociation enthalpies of OCC#CCF (computed, gas phase, 298.15 K, machine-learned potential, ±0.4 kcal/mol):

bond: radicals formed | bond dissociation enthalpy (kcal/mol)
- C-O: hydroxyl radical, [OH] + [CH2]C#CCF | 80.8
- C-C: [CH2]O + [C]#CCF | 120.3
- C-C: [C]#CCO + [CH2]F | 123.3
- C-F: [CH2]C#CCO + fluorine atom, [F] | 97.9
- O-H: [O]CC#CCF + hydrogen atom, [H] | 106.6
- C-H: O[CH]C#CCF + hydrogen atom, [H] | 83.1
- C-H: OCC#C[CH]F + hydrogen atom, [H] | 88.8